**Computed geometry and vibrations (gas phase, Å, at the energy minimum)**

CS[C@@H]1C[C@H](SC)C(=O)O1, C6H10O2S2:

Harmonic vibrations (cm^-1): 54, 64, 74, 86, 159, 165, 172, 182, 239, 313, 326, 380, 496, 638, 674, 705, 736, 744, 767, 785, 880, 956, 978, 980, 984, 989, 1008, 1062, 1085, 1164, 1204, 1242, 1257, 1308, 1333, 1356, 1361, 1370, 1470, 1476, 1493, 1493, 1497, 1837, 3049, 3049, 3073, 3095, 3097, 3130, 3141, 3142, 3157, 3160
Zero-point energy: 410.5 kJ/mol
Entropy at 298.15 K (vibrations below 60 cm^-1 counted as 60): 450.7 J/(mol K)
Rotational constants (GHz): 1.627, 0.688, 0.602

20
C6H10O2S2
C -1.2913 0.5740 -3.1535
S -1.6295 -0.2486 -1.5868
C 0.0351 -0.8239 -1.2336
C 0.0807 -1.6250 0.0726
C 0.5842 -0.6146 1.0961
S -0.8000 0.1215 2.0066
C 0.1094 1.1617 3.1620
C 1.2733 0.4390 0.2503
O 2.0048 1.3110 0.6180
O 0.9511 0.2677 -1.0577
H -0.5823 1.3839 -3.0085
H -2.2358 0.9791 -3.5074
H -0.9107 -0.1357 -3.8852
H 0.4009 -1.3848 -2.0906
H -0.8888 -2.0469 0.3285
H 0.7946 -2.4407 -0.0269
H 1.2929 -1.0316 1.8086
H -0.6394 1.6403 3.7882
H 0.7657 0.5583 3.7857
H 0.6852 1.9155 2.6336

CN(c1cnc2ccc(B(O)O)cc2n1)[C@@H]1C[C@H]2CCCC[C@H]2C1, C18H24BN3O2:

Harmonic vibrations (cm^-1): 8, 19, 25, 28, 74, 87, 94, 123, 154, 160, 170, 208, 233, 238, 265, 277, 298, 315, 341, 349, 360, 400, 422, 430, 439, 474, 482, 499, 505, 532, 534, 556, 595, 606, 618, 624, 650, 680, 682, 712, 751, 781, 792, 802, 817, 852, 857, 864, 870, 899, 911, 916, 927, 944, 951, 966, 983, 995, 998, 1018, 1033, 1039, 1050, 1066, 1073, 1082, 1112, 1116, 1123, 1141, 1145, 1151, 1166, 1186, 1201, 1231, 1244, 1262, 1268, 1283, 1289, 1294, 1299, 1309, 1324, 1344, 1346, 1358, 1360, 1375, 1378, 1380, 1389, 1398, 1404, 1406, 1408, 1417, 1441, 1458, 1470, 1487, 1488, 1493, 1495, 1502, 1507, 1508, 1516, 1535, 1549, 1594, 1625, 1662, 3000, 3014, 3018, 3019, 3022, 3026, 3031, 3043, 3060, 3064, 3070, 3076, 3077, 3080, 3092, 3101, 3141, 3144, 3149, 3186, 3190, 3208, 3860, 3893
Zero-point energy: 1073.7 kJ/mol
Entropy at 298.15 K (vibrations below 60 cm^-1 counted as 60): 625.9 J/(mol K)
Rotational constants (GHz): 0.417, 0.106, 0.088

48
C18H24BN3O2
C -1.5990 -1.1030 2.5386
N -0.8008 -0.4142 1.5454
C 0.1279 0.5091 1.9231
C 0.1921 0.9321 3.3039
N 1.0362 1.8234 3.7339
C 1.8905 2.3644 2.8110
C 2.8267 3.3361 3.2172
C 3.6915 3.8807 2.3017
C 3.6627 3.4819 0.9386
B 4.6702 4.1199 -0.0753
O 4.7430 3.7835 -1.3978
O 5.5314 5.0691 0.3835
C 2.7394 2.5326 0.5453
C 1.8359 1.9542 1.4633
N 0.9491 1.0179 1.0265
C -0.9109 -0.8288 0.1536
C -2.3703 -0.8709 -0.3664
C -2.6031 -2.3055 -0.8633
C -3.6382 -2.4543 -1.9746
C -3.1477 -1.9148 -3.3152
C -1.8029 -2.5278 -3.6896
C -0.7662 -2.2371 -2.6109
C -1.1955 -2.7875 -1.2513
C -0.3401 -2.2375 -0.1127
H -2.1606 -1.8910 2.0451
H -0.9786 -1.5683 3.3062
H -2.3146 -0.4366 3.0244
H -0.4844 0.5137 4.0365
H 2.8362 3.6276 4.2583
H 4.4126 4.6244 2.6093
H 4.1172 3.1073 -1.6556
H 6.1047 5.3922 -0.3145
H 2.6628 2.1896 -0.4809
H -0.3398 -0.0970 -0.4068
H -3.0857 -0.5859 0.4042
H -2.4874 -0.1548 -1.1799
H -2.9283 -2.9087 -0.0086
H -4.5690 -1.9627 -1.6826
H -3.8697 -3.5167 -2.0942
H -3.8909 -2.1219 -4.0864
H -3.0421 -0.8274 -3.2683
H -1.4641 -2.1418 -4.6519
H -1.9167 -3.6106 -3.8031
H 0.2041 -2.6595 -2.8792
H -0.6236 -1.1537 -2.5427
H -1.1617 -3.8794 -1.2925
H -0.4676 -2.8585 0.7775
H 0.7250 -2.2038 -0.3429

O[C@@H](/C=C/c1ccncc1)c1ccccc1, C14H13NO:

Harmonic vibrations (cm^-1): 18, 23, 37, 86, 122, 136, 222, 228, 269, 279, 283, 351, 385, 409, 431, 516, 541, 559, 624, 628, 678, 701, 712, 747, 778, 796, 839, 862, 873, 878, 893, 935, 974, 978, 991, 1002, 1003, 1009, 1009, 1018, 1048, 1090, 1098, 1106, 1132, 1174, 1196, 1214, 1222, 1234, 1245, 1266, 1290, 1326, 1336, 1348, 1366, 1380, 1410, 1445, 1490, 1530, 1532, 1600, 1635, 1645, 1652, 1710, 2986, 3166, 3170, 3170, 3173, 3181, 3185, 3189, 3194, 3198, 3199, 3208, 3842
Zero-point energy: 618.5 kJ/mol
Entropy at 298.15 K (vibrations below 60 cm^-1 counted as 60): 489.9 J/(mol K)
Rotational constants (GHz): 1.299, 0.220, 0.206

29
C14H13NO
O 1.5142 -1.4885 1.4926
C 0.5519 -1.6439 0.4608
C -0.4650 -0.5514 0.5859
C -0.4151 0.4212 1.4995
C -1.3965 1.5033 1.6310
C -2.3481 1.8103 0.6552
C -3.2436 2.8440 0.8809
N -3.2626 3.5935 1.9890
C -2.3455 3.3050 2.9138
C -1.4059 2.2899 2.7824
C 1.1946 -1.6251 -0.9099
C 1.0344 -2.6944 -1.7846
C 1.6327 -2.6735 -3.0424
C 2.3996 -1.5814 -3.4261
C 2.5655 -0.5083 -2.5525
C 1.9632 -0.5277 -1.3025
H 2.2383 -2.0892 1.3049
H 0.0350 -2.6050 0.5756
H -1.2697 -0.5984 -0.1385
H 0.3921 0.4107 2.2206
H -2.3887 1.2666 -0.2779
H -3.9847 3.0902 0.1314
H -2.3615 3.9170 3.8067
H -0.6903 2.1087 3.5727
H 0.4416 -3.5482 -1.4811
H 1.5027 -3.5093 -3.7155
H 2.8677 -1.5637 -4.4000
H 3.1610 0.3430 -2.8505
H 2.0826 0.3043 -0.6212

Nc1cccc(C(=O)NCc2ccccc2)c1, C14H14N2O:

Harmonic vibrations (cm^-1): 14, 28, 31, 69, 128, 138, 191, 225, 239, 260, 293, 325, 390, 406, 410, 425, 470, 497, 513, 535, 566, 610, 627, 634, 675, 697, 713, 756, 762, 794, 809, 830, 865, 892, 910, 912, 936, 983, 993, 1008, 1011, 1015, 1018, 1050, 1067, 1093, 1105, 1137, 1156, 1173, 1189, 1200, 1236, 1252, 1281, 1322, 1338, 1345, 1352, 1365, 1393, 1480, 1490, 1492, 1527, 1533, 1557, 1634, 1637, 1654, 1654, 1672, 1726, 3064, 3126, 3168, 3174, 3181, 3188, 3188, 3189, 3197, 3204, 3207, 3570, 3644, 3674
Zero-point energy: 666.9 kJ/mol
Entropy at 298.15 K (vibrations below 60 cm^-1 counted as 60): 507.7 J/(mol K)
Rotational constants (GHz): 1.061, 0.207, 0.197

31
C14H14N2O
N -2.0821 2.8823 -3.6015
C -2.2286 1.7651 -2.7804
C -2.9744 0.6628 -3.2073
C -3.0782 -0.4651 -2.4062
C -2.4322 -0.5254 -1.1764
C -1.6782 0.5682 -0.7511
C -0.9586 0.6030 0.5617
O -0.6569 1.6573 1.1008
N -0.6727 -0.6082 1.1098
C 0.0952 -0.7207 2.3376
C 1.5725 -0.9025 2.0960
C 2.3167 0.1239 1.5092
C 3.6739 -0.0451 1.2703
C 4.3048 -1.2379 1.6164
C 3.5714 -2.2603 2.2035
C 2.2093 -2.0907 2.4404
C -1.5862 1.7059 -1.5450
H -1.8296 3.7241 -3.1118
H -2.8483 3.0389 -4.2342
H -3.4754 0.6959 -4.1661
H -3.6768 -1.3007 -2.7405
H -2.5565 -1.3957 -0.5478
H -0.7361 -1.4159 0.5164
H -0.0885 0.1937 2.8976
H -0.2922 -1.5613 2.9129
H 1.8220 1.0503 1.2483
H 4.2429 0.7549 0.8183
H 5.3615 -1.3663 1.4302
H 4.0547 -3.1879 2.4762
H 1.6389 -2.8884 2.8996
H -1.0122 2.5458 -1.1766